Geometry, calculated (isolated molecules, Å, at the energy minimum):

N#C[C@H]1CS[C@@H](/C=N/O)[C@]2(Cl)NNC[C@@]12CNc1cnoc1, C12H15ClN6O2S:

37
C12H15ClN6O2S
N -0.2335 -3.9577 1.7032
C 0.1576 -2.9651 1.2566
C 0.6727 -1.7067 0.7101
C 1.7150 -2.0310 -0.3830
S 2.1034 -0.6554 -1.4902
C 0.4529 -0.0844 -2.0601
C 0.3363 -0.2481 -3.5384
N 0.1938 0.8094 -4.2348
O 0.1243 0.4988 -5.5931
C -0.6830 -0.7118 -1.2595
Cl -0.9357 -2.4459 -1.8616
N -1.9090 0.0136 -1.3848
N -2.7275 -0.2586 -0.2088
C -1.8903 -1.0640 0.6922
C -0.4510 -0.7416 0.2618
C -0.0643 0.6787 0.7258
N -0.0086 0.7435 2.1752
C 0.5791 1.8995 2.6989
C 0.6225 2.2730 4.0719
N 1.2926 3.3788 4.2569
O 1.7281 3.7725 3.0067
C 1.2866 2.8853 2.0881
H 1.1759 -1.2068 1.5394
H 2.6689 -2.2604 0.0896
H 1.4087 -2.8951 -0.9610
H 0.4114 0.9841 -1.8512
H 0.4040 -1.2313 -3.9916
H 0.0302 1.3621 -6.0024
H -2.4260 -0.2843 -2.2008
H -2.8649 0.6517 0.2142
H -2.1163 -0.8175 1.7278
H -2.0984 -2.1216 0.5497
H -0.7472 1.4181 0.2940
H 0.9388 0.8987 0.3593
H -0.9014 0.5641 2.6094
H 0.1903 1.7695 4.9207
H 1.5640 3.0858 1.0698

Rotational constants (GHz): 0.338, 0.168, 0.142

NS(=O)(=O)[C@]1(C(F)F)CCCCC[C@H]1C(=O)O, C9H15F2NO4S:

32
C9H15F2NO4S
N -0.5014 -2.0171 -2.5738
S 0.3265 -0.6660 -2.2540
O 1.6514 -1.0678 -1.9122
O 0.0659 0.2351 -3.3320
C -0.3450 0.1697 -0.7570
C -1.7548 0.6480 -1.1062
F -2.3242 1.2583 -0.0381
F -2.5785 -0.3887 -1.4404
C 0.4896 1.4664 -0.6111
C 1.8867 1.3731 0.0091
C 1.8828 1.5023 1.5260
C 1.2801 0.3098 2.2502
C -0.1490 -0.0429 1.8453
C -0.2518 -0.7635 0.4838
C -1.3493 -1.8150 0.5324
O -1.2694 -2.9123 0.0315
O -2.4205 -1.4334 1.2373
H -0.4783 -2.6905 -1.8149
H -1.4411 -1.8266 -2.8902
H -1.7424 1.3430 -1.9428
H 0.5606 1.8981 -1.6098
H -0.1065 2.1626 -0.0174
H 2.3867 0.4567 -0.3011
H 2.4723 2.1945 -0.4055
H 1.3324 2.4068 1.8026
H 2.9071 1.6438 1.8751
H 1.2877 0.5096 3.3233
H 1.9146 -0.5678 2.0956
H -0.5480 -0.7218 2.5977
H -0.7933 0.8357 1.8651
H 0.6645 -1.3403 0.3435
H -3.0554 -2.1596 1.1878

Rotational constants (GHz): 0.522, 0.469, 0.366

COCc1cc(COC)[nH]n1, C7H12N2O2:

23
C7H12N2O2
C -1.8535 2.6695 0.1087
O -2.7484 1.6221 -0.1980
C -2.3192 0.8668 -1.3151
C -1.0633 0.1015 -1.0496
C -0.8248 -0.8723 -0.0534
C 0.4869 -1.2481 -0.2315
C 1.3632 -2.2409 0.4607
O 2.6629 -1.7363 0.6890
C 2.6739 -0.7216 1.6748
N 0.9465 -0.5173 -1.2732
N 0.0266 0.3241 -1.7781
H -0.8703 2.2878 0.3949
H -1.7302 3.3410 -0.7462
H -2.2830 3.2194 0.9409
H -2.1514 1.5142 -2.1813
H -3.1399 0.1877 -1.5382
H -1.5137 -1.2392 0.6869
H 1.4969 -3.1293 -0.1550
H 0.8875 -2.5425 1.3990
H 2.0710 0.1385 1.3727
H 3.7069 -0.4129 1.7991
H 2.2924 -1.1027 2.6259
H 1.8832 -0.5093 -1.6330

Rotational constants (GHz): 2.318, 0.565, 0.527

c1cncc(CCc2cccc3ccnnc23)c1, C15H13N3:

31
C15H13N3
C -1.9586 -1.2871 2.2536
C -1.6579 -2.5861 2.6424
N -0.4105 -3.0562 2.7308
C 0.5767 -2.2145 2.4201
C 0.3947 -0.8936 2.0094
C 1.5669 -0.0477 1.6053
C 2.0251 -0.3490 0.1659
C 0.9354 -0.1137 -0.8387
C 0.2042 -1.1485 -1.3654
C -0.8563 -0.9264 -2.2780
C -1.1906 0.3410 -2.6674
C -0.4640 1.4402 -2.1472
C -0.7191 2.7804 -2.4752
C 0.0617 3.7430 -1.8917
N 1.0640 3.4703 -1.0169
N 1.3225 2.2348 -0.6972
C 0.5936 1.2155 -1.2350
C -0.9148 -0.4306 1.9298
H -2.9869 -0.9589 2.2055
H -2.4474 -3.2808 2.8976
H 1.5820 -2.6138 2.5045
H 2.4055 -0.2285 2.2792
H 1.3118 1.0092 1.6758
H 2.8805 0.2842 -0.0637
H 2.3410 -1.3914 0.1019
H 0.4375 -2.1629 -1.0691
H -1.4034 -1.7741 -2.6655
H -1.9975 0.5214 -3.3647
H -1.5084 3.0426 -3.1666
H -0.0766 4.7942 -2.0967
H -1.1109 0.5873 1.6172

Rotational constants (GHz): 0.848, 0.287, 0.262

N#C[C@](N)(COC(F)(F)F)C(=O)O, C5H5F3N2O3:

18
C5H5F3N2O3
N -1.7326 2.7004 1.2977
C -1.0480 1.9825 0.7052
C -0.1714 1.0614 -0.0397
N -0.0493 1.5142 -1.4053
C -0.8283 -0.3170 -0.0188
O 0.0999 -1.1785 -0.6875
C -0.1536 -2.4932 -0.5609
F -0.0619 -2.9020 0.7065
F -1.3782 -2.8118 -0.9836
F 0.7307 -3.1526 -1.2803
C 1.1844 0.9945 0.7009
O 2.2128 1.3873 0.2330
O 1.0535 0.4503 1.9171
H 0.4467 2.3959 -1.4308
H 0.5195 0.8481 -1.9138
H -0.9877 -0.6512 1.0032
H -1.7642 -0.2758 -0.5707
H 1.9277 0.4473 2.3280

Rotational constants (GHz): 1.304, 0.498, 0.461

COC(=O)C[C@]1(F)CC[C@@H]1O, C7H11FO3:

22
C7H11FO3
C -2.9462 -0.1949 -2.3957
O -1.8875 -0.8473 -1.6799
C -1.2504 -0.0709 -0.8025
O -1.5402 1.0885 -0.6173
C -0.1586 -0.8247 -0.0851
C 1.0950 0.0091 0.0596
F 1.4150 0.5134 -1.1945
C 2.2576 -0.6950 0.7693
C 1.8654 0.0576 2.0617
C 1.0800 1.0544 1.1966
O -0.1348 1.4728 1.7421
H -3.6927 0.1816 -1.7021
H -2.5470 0.6315 -2.9769
H -3.3672 -0.9544 -3.0432
H -0.5317 -1.0898 0.9058
H 0.0612 -1.7403 -0.6297
H 2.2433 -1.7820 0.7809
H 3.2022 -0.3442 0.3606
H 1.1778 -0.5172 2.6785
H 2.6657 0.4530 2.6787
H 1.7103 1.8939 0.8869
H -0.7172 1.7048 1.0061

Rotational constants (GHz): 2.201, 0.708, 0.632